## Conformers (calculated, gas phase, atoms numbered as in the SMILES, hydrogens last, ±0.4 kJ/mol)

### NC(=O)[C@@H]1CC[C@H](C(F)(F)F)C1=O

conformer,shape,ΔE (kJ/mol)
1,H14-N1-C2-O3 165°; N1-C2-C4-C5 173°; C6-C7-C8-F9 -65°; hydrogen bond N1-H···O13 2.21 Å,0.0
2,H14-N1-C2-O3 163°; N1-C2-C4-C5 168°; C6-C7-C8-F9 59°; hydrogen bond N1-H···O13 2.08 Å,3.7

### COC(=O)[C@@H](CN)CCF

conformer,shape,ΔE (kJ/mol)
1,C1-O2-C3-O4 0°; O2-C3-C5-C6 100°; C3-C5-C6-N7 73°; C5-C6-N7-H17 -56°; C3-C5-C8-C9 -173°,0.0
2,C1-O2-C3-O4 0°; O2-C3-C5-C6 80°; C3-C5-C6-N7 67°; C5-C6-N7-H17 180°; C3-C5-C8-C9 66°,0.3
3,C1-O2-C3-O4 0°; O2-C3-C5-C6 160°; C3-C5-C6-N7 -57°; C5-C6-N7-H17 -165°; C3-C5-C8-C9 177°,0.9
4,C1-O2-C3-O4 -5°; O2-C3-C5-C6 123°; C3-C5-C6-N7 -56°; C5-C6-N7-H17 67°; C3-C5-C8-C9 69°,2.1
5,C1-O2-C3-O4 -7°; O2-C3-C5-C6 164°; C3-C5-C6-N7 68°; C5-C6-N7-H17 174°; C3-C5-C8-C9 -49°; hydrogen bond N7-H···O4 2.28 Å,3.8

### CC(C)c1nncnc1/N=C\c1ccnc2nccnc12

conformer,shape,ΔE (kJ/mol)
1,C1-C2-C4-N5 99°; N8-C9-N10-C11 58°; N10-C11-C12-C13 -136°,0.0
2,C1-C2-C4-N5 52°; N8-C9-N10-C11 53°; N10-C11-C12-C13 -137°,0.3
3,C1-C2-C4-N5 64°; N8-C9-N10-C11 107°; N10-C11-C12-C13 -49°,2.8
4,C1-C2-C4-N5 25°; N8-C9-N10-C11 60°; N10-C11-C12-C13 35°,4.6
5,C1-C2-C4-N5 98°; N8-C9-N10-C11 67°; N10-C11-C12-C13 38°,5.8

### C=C[C@@H](C[C@H](C=C)c1ccccc1)C(=O)OC

conformer,shape,ΔE (kJ/mol)
1,C1-C2-C3-C4 119°; C2-C3-C4-C5 -178°; C3-C4-C5-C6 -174°; C4-C5-C6-C7 -3°; C4-C5-C8-C9 -104°,0.0
2,C1-C2-C3-C4 119°; C2-C3-C4-C5 -177°; C3-C4-C5-C6 -174°; C4-C5-C6-C7 116°; C4-C5-C8-C9 66°,1.8
3,C1-C2-C3-C4 115°; C2-C3-C4-C5 -67°; C3-C4-C5-C6 -64°; C4-C5-C6-C7 119°; C4-C5-C8-C9 56°,2.6
4,C1-C2-C3-C4 118°; C2-C3-C4-C5 -64°; C3-C4-C5-C6 -63°; C4-C5-C6-C7 120°; C4-C5-C8-C9 -115°,2.6
5,C1-C2-C3-C4 96°; C2-C3-C4-C5 57°; C3-C4-C5-C6 -168°; C4-C5-C6-C7 -4°; C4-C5-C8-C9 -113°,5.1